Proton affinities, calculated (gas phase, 298.15 K, from a machine-learned potential, ±0.5 kcal/mol)

CC(C=O)C[SiH3]:

ion formed	atom	proton affinity (kcal/mol)
CC(C=[OH+])C[SiH3]	O	190.5

C#CCC(N)C(=O)O:

ion formed	atom	proton affinity (kcal/mol)
C#CCC([NH3+])C(=O)O	N	216.9

C=CCC(C=C)OC=C:

ion formed	atom	proton affinity (kcal/mol)
C=CCC(C=C)[OH+]C=C	O	197.2